**Calculated tautomers (isolated molecules, 298.15 K, machine-learned potential, ±1.7 kJ/mol)**

tautomer A: tautomer B; ΔH (A to B) (kJ/mol); ΔG (A to B) (kJ/mol)
CC(=O)CCC#N: CC(O)=CCC#N; 47.5; 52.1
CC(=O)CCC#N: C=C(O)CCC#N; 49.8; 53.4
O=C(CO)CO[N+](=O)[O-]: O=CC(O)CO[N+](=O)[O-]; 9.7; 8.8
O=C(CO)CO[N+](=O)[O-]: O=[N+]([O-])OCC(O)=CO; 26.0; 25.2
O=C(CO)CO[N+](=O)[O-]: O=[N+]([O-])OC=C(O)CO; 40.6; 38.5
CCc1ncc(N)cn1: C=CC1=NCC(N)=CN1; 117.6; 117.0
CCc1ncc(N)cn1: CC=C1N=CC(=N)CN1; 126.7; 126.3
CCc1ncc(N)cn1: C=CC1=NCC(=N)CN1; 121.5; 121.3
CCc1ncc(N)cn1: C=CC1=NC=C(N)CN1; 111.8; 111.6
CC(=O)OCC(C)CC(C)C: C=C(O)OCC(C)CC(C)C; 107.3; 110.3
O=C(O)CC1C=CC(C2CO2)C=C1: OC(O)=CC1C=CC(C2CO2)C=C1; 102.2; 104.1
O=C=CC=CCCO: OC#CC=CCCO; 130.3; 123.9